## Computed enthalpies of homolysis (isolated molecules, 298.15 K, ±0.5 kcal/mol)

### O=C(O)N1CCNCC1

bond: radicals formed; enthalpy of homolysis (kcal/mol)
- C-O: O=[C]N1CCNCC1 + [OH] (hydroxyl radical); 107.7
- C-N: O=[C]O + C1CNCC[N]1; 96.8
- O-H: [O]C(=O)N1CCNCC1 + [H] (hydrogen atom); 107.9
- C-H: O=C(O)N1[CH]CNCC1 + [H] (hydrogen atom); 95.1
- C-H: O=C(O)N1C[CH]NCC1 + [H] (hydrogen atom); 93.1
- N-H: O=C(O)N1CC[N]CC1 + [H] (hydrogen atom); 95.6

### NCC=CCP(=O)(O)O

- C-N: [NH2] (amino radical) + [CH2]C=CCP(=O)(O)O; 76.1
- C-C: [CH2]N + [CH]=CCP(=O)(O)O; 100.1
- C-C: [CH]=CCN + [CH2]P(=O)(O)O; 107.2
- C-P: [CH2]C=CCN + O=[P](O)O; 83.4
- O-P: NCC=CC[P](=O)O + [OH] (hydroxyl radical); 121.7
- N-H: [NH]CC=CCP(=O)(O)O + [H] (hydrogen atom); 102.2
- C-H: N[CH]C=CCP(=O)(O)O + [H] (hydrogen atom); 82.8
- C-H: NC[C]=CCP(=O)(O)O + [H] (hydrogen atom); 108.1
- C-H: NCC=[C]CP(=O)(O)O + [H] (hydrogen atom); 106.5
- C-H: NCC=C[CH]P(=O)(O)O + [H] (hydrogen atom); 87.7
- O-H: NCC=CCP([O])(=O)O + [H] (hydrogen atom); 113.9

### CCNc1ccccc1

- C-C: [CH3] (methyl radical) + [CH2]Nc1ccccc1; 81.2
- C-N: [CH2]C (ethyl radical) + [NH]c1ccccc1; 72.8
- C-N: CC[NH] + [c]1ccccc1 (phenyl radical); 100.2
- C-H: [CH2]CNc1ccccc1 + [H] (hydrogen atom); 102.0
- C-H: C[CH]Nc1ccccc1 + [H] (hydrogen atom); 90.8
- N-H: CC[N]c1ccccc1 + [H] (hydrogen atom); 88.3
- C-H: CCNc1[c]cccc1 + [H] (hydrogen atom); 112.6
- C-H: CCNc1c[c]ccc1 + [H] (hydrogen atom); 112.2
- C-H: CCNc1cc[c]cc1 + [H] (hydrogen atom); 113.7

### O=CC(O)Cl

- C-C: [CH]=O (formyl radical) + O[CH]Cl; 79.5
- C-O: O=C[CH]Cl + [OH] (hydroxyl radical); 87.8
- C-Cl: O=C[CH]O + [Cl] (chlorine atom); 65.2
- C-H: O=[C]C(O)Cl + [H] (hydrogen atom); 93.4
- C-H: O=C[C](O)Cl + [H] (hydrogen atom); 81.2
- O-H: [O]C(Cl)C=O + [H] (hydrogen atom); 106.9

### c1cc2nonc2cn1

- C-H: [c]1cc2nonc2cn1 + [H] (hydrogen atom); 110.4
- C-H: [c]1cncc2nonc12 + [H] (hydrogen atom); 115.6
- C-H: [c]1nccc2nonc12 + [H] (hydrogen atom); 106.9